Calculated tautomers (isolated molecules, 298.15 K, ±0.5 kcal/mol):

tautomer A                         tautomer B                         ΔH (A to B) (kcal/mol)  ΔG (A to B) (kcal/mol)  B at equilibrium (%)
CS(=O)(=O)COC(=O)C(N)=[N+]([O-])O  CS(=O)(=O)COC(=O)C(N)[N+](=O)[O-]  -5.3                    -6.5                    >99
CS(=O)(=O)COC(O)C(=N)[N+](=O)[O-]  CS(=O)(=O)COC(=O)C(N)[N+](=O)[O-]  -18.5                   -19.4                   >99
CS(=O)(=O)COC(O)=C(N)[N+](=O)[O-]  CS(=O)(=O)COC(=O)C(N)[N+](=O)[O-]  -13.1                   -14.1                   >99
CSC(=N)C(O)OCBr                    CSC(N)C(=O)OCBr                    -11.7                   -12.1                   >99
CSC(N)=C(O)OCBr                    CSC(N)C(=O)OCBr                    -18.8                   -18.8                   >99
CSC(N)=C(O)OCC(=O)O                CSC(N)C(=O)OCC(=O)O                -21.6                   -21.7                   >99
CSC(=N)C(O)OC=C(O)O                CSC(N)C(=O)OCC(=O)O                -39.1                   -39.7                   >99
CSC(N)=C(O)OC=C(O)O                CSC(N)C(=O)OCC(=O)O                -47.1                   -46.7                   >99
CSC(N)C(=O)OC=C(O)O                CSC(N)C(=O)OCC(=O)O                -25.8                   -25.8                   >99
CSC(=N)C(O)OCC(C)(C)C              CSC(N)C(=O)OCC(C)(C)C              -17.6                   -17.7                   >99
CSC(N)=C(O)OCC(C)(C)C              CSC(N)C(=O)OCC(C)(C)C              -22.4                   -22.3                   >99
CSC(=N)C(O)OCC(C)C                 CSC(N)C(=O)OCC(C)C                 -18.1                   -17.9                   >99
CSC(N)=C(O)OCC(C)C                 CSC(N)C(=O)OCC(C)C                 -23.5                   -23.6                   >99
CSC(=N)C(O)OCC1CC1                 CSC(N)C(=O)OCC1CC1                 -17.5                   -17.5                   >99
CSC(N)=C(O)OCC1CC1                 CSC(N)C(=O)OCC1CC1                 -22.0                   -22.0                   >99